Conformers (calculated, isolated molecules, atoms numbered as in the SMILES, hydrogens last, ±0.1 kcal/mol):

**COC(=O)[C@H]1C[C@@H]1/C=C/S(C)(=O)=O**

conformer: shape | energy above the lowest (kcal/mol)
1: C1-O2-C3-O4 0°; O2-C3-C5-C6 149°; C6-C7-C8-C9 149°; C8-C9-S10-C11 113° | 0.00
2: C1-O2-C3-O4 1°; O2-C3-C5-C6 148°; C6-C7-C8-C9 147°; C8-C9-S10-C11 -113° | 0.02
3: C1-O2-C3-O4 0°; O2-C3-C5-C6 149°; C6-C7-C8-C9 11°; C8-C9-S10-C11 111° | 1.83

**COC(=O)[C@H]1C[C@@H]1/C=C\S(C)(=O)=O**

1: C1-O2-C3-O4 -1°; O2-C3-C5-C6 156°; C6-C7-C8-C9 149°; C8-C9-S10-C11 -80° | 0.00
2: C1-O2-C3-O4 1°; O2-C3-C5-C6 151°; C6-C7-C8-C9 154°; C8-C9-S10-C11 76° | 0.08
3: C1-O2-C3-O4 0°; O2-C3-C5-C6 152°; C6-C7-C8-C9 148°; C8-C9-S10-C11 95° | 0.17
4: C1-O2-C3-O4 1°; O2-C3-C5-C6 -27°; C6-C7-C8-C9 156°; C8-C9-S10-C11 79° | 0.68